Bond lengths and angles, computed (gas phase, atoms numbered as in the SMILES, hydrogens last)

FC(F)(F)COc1cccc(C(F)(F)F)c1

bond,length (Å)
F1-C2,1.331
C2-F3,1.331
C2-F4,1.337
C2-C5,1.510
C5-O6,1.402
O6-C7,1.363
C7:C8,1.395
C8:C9,1.383
C9:C10,1.394
C10:C11,1.384
C11-C12,1.501
C12-F13,1.341
C12-F14,1.335
C12-F15,1.339
C11:C16,1.396
C16:C7,1.388
C5-H17,1.092
C5-H18,1.092
C8-H19,1.080
C9-H20,1.080
C10-H21,1.079
C16-H22,1.079

angle,value (degrees)
F1-C2-F3,107.9
F1-C2-F4,107.9
F1-C2-C5,112.0
F3-C2-F4,107.9
F3-C2-C5,111.9
F4-C2-C5,109.0
C2-C5-O6,107.0
C5-O6-C7,116.9
O6-C7-C8,115.5
O6-C7-C16,124.0
C8-C7-C16,120.5
C7-C8-C9,119.8
C8-C9-C10,120.6
C9-C10-C11,118.9

FCOc1cccc(C(F)(F)F)c1

bond,length (Å)
F1-C2,1.376
C2-O3,1.380
O3-C4,1.372
C4:C5,1.393
C5:C6,1.385
C6:C7,1.392
C7:C8,1.386
C8-C9,1.501
C9-F10,1.339
C9-F11,1.340
C9-F12,1.336
C8:C13,1.394
C13:C4,1.388
C2-H14,1.090
C2-H15,1.085
C5-H16,1.080
C6-H17,1.080
C7-H18,1.079
C13-H19,1.079

angle,value (degrees)
F1-C2-O3,110.8
C2-O3-C4,117.5
O3-C4-C5,115.6
O3-C4-C13,123.7
C5-C4-C13,120.7
C4-C5-C6,119.8
C5-C6-C7,120.5
C6-C7-C8,118.9
C7-C8-C9,120.0
C7-C8-C13,121.5
C9-C8-C13,118.4
C8-C9-F10,111.8
C8-C9-F11,111.7
C8-C9-F12,112.0

FCOc1cccc(Cl)c1

bond,length (Å)
F1-C2,1.377
C2-O3,1.379
O3-C4,1.373
C4:C5,1.392
C5:C6,1.385
C6:C7,1.392
C7:C8,1.385
C8-Cl9,1.731
C8:C10,1.391
C10:C4,1.390
C2-H11,1.090
C2-H12,1.085
C5-H13,1.080
C6-H14,1.080
C7-H15,1.079
C10-H16,1.078

angle,value (degrees)
F1-C2-O3,110.9
C2-O3-C4,117.6
O3-C4-C5,115.6
O3-C4-C10,123.4
C5-C4-C10,121.0
C4-C5-C6,119.4
C5-C6-C7,120.9
C6-C7-C8,118.4
C7-C8-Cl9,119.4
C7-C8-C10,122.2
Cl9-C8-C10,118.4
C8-C10-C4,118.1

N#CCOc1cccc(Br)c1

bond,length (Å)
N1#C2,1.156
C2-C3,1.474
C3-O4,1.405
O4-C5,1.370
C5:C6,1.389
C6:C7,1.394
C7:C8,1.386
C8:C9,1.391
C9-Br10,1.887
C9:C11,1.382
C11:C5,1.394
C3-H12,1.092
C3-H13,1.086
C6-H14,1.079
C7-H15,1.080
C8-H16,1.079
C11-H17,1.079

angle,value (degrees)
N1-C2-C3,179.2
C2-C3-O4,112.9
C3-O4-C5,117.6
O4-C5-C6,124.6
O4-C5-C11,114.5
C6-C5-C11,120.9
C5-C6-C7,118.8
C6-C7-C8,121.4
C7-C8-C9,118.3
C8-C9-Br10,119.3
C8-C9-C11,121.8
Br10-C9-C11,118.9
C9-C11-C5,118.7

N#CCOc1cccc(N)c1

bond,length (Å)
N1#C2,1.156
C2-C3,1.475
C3-O4,1.403
O4-C5,1.375
C5:C6,1.389
C6:C7,1.395
C7:C8,1.382
C8:C9,1.400
C9-N10,1.394
C9:C11,1.390
C11:C5,1.391
C3-H12,1.091
C3-H13,1.087
C6-H14,1.078
C7-H15,1.081
C8-H16,1.081
N10-H17,1.006
N10-H18,1.006
C11-H19,1.081

angle,value (degrees)
N1-C2-C3,179.0
C2-C3-O4,112.9
C3-O4-C5,117.3
O4-C5-C6,124.3
O4-C5-C11,114.4
C6-C5-C11,121.3
C5-C6-C7,118.0
C6-C7-C8,121.6
C7-C8-C9,119.8
C8-C9-N10,120.3
C8-C9-C11,119.2
N10-C9-C11,120.4
C9-C11-C5,120.1

N#CCOc1cccc([N+](=O)[O-])c1

bond,length (Å)
N1#C2,1.156
C2-C3,1.473
C3-O4,1.408
O4-C5,1.367
C5:C6,1.396
C6:C7,1.384
C7:C8,1.393
C8:C9,1.380
C9-N10,1.471
N10=O11,1.222
N10-O12,1.221
C9:C13,1.390
C13:C5,1.387
C3-H14,1.086
C3-H15,1.091
C6-H16,1.080
C7-H17,1.080
C8-H18,1.077
C13-H19,1.078

angle,value (degrees)
N1-C2-C3,180.0
C2-C3-O4,112.3
C3-O4-C5,117.6
O4-C5-C6,115.1
O4-C5-C13,124.2
C6-C5-C13,120.6
C5-C6-C7,120.0
C6-C7-C8,120.7
C7-C8-C9,117.6
C8-C9-N10,118.9
C8-C9-C13,123.5
N10-C9-C13,117.7
C9-N10-O11,117.5
C9-N10-O12,117.5